Conformers, calculated (isolated molecules, atoms numbered as in the SMILES, hydrogens last, ±0.4 kJ/mol):

C=C[SiH2]CC#N

conformer	shape	energy above the lowest (kJ/mol)
1	C1-C2-Si3-C4 -118°; C2-Si3-C4-C5 -57°	0.00
2	C1-C2-Si3-C4 -110°; C2-Si3-C4-C5 60°	1.21
3	C1-C2-Si3-C4 -115°; C2-Si3-C4-C5 -179°	1.90

C=C[SiH2]CC(=O)OC

conformer	shape	energy above the lowest (kJ/mol)
1	C1-C2-Si3-C4 3°; C2-Si3-C4-C5 -67°; Si3-C4-C5-O6 97°; C4-C5-O7-C8 178°	0.00
2	C1-C2-Si3-C4 116°; C2-Si3-C4-C5 -49°; Si3-C4-C5-O6 -81°; C4-C5-O7-C8 -176°	0.47
3	C1-C2-Si3-C4 123°; C2-Si3-C4-C5 68°; Si3-C4-C5-O6 -74°; C4-C5-O7-C8 -176°	0.73
4	C1-C2-Si3-C4 115°; C2-Si3-C4-C5 60°; Si3-C4-C5-O6 0°; C4-C5-O7-C8 179°	4.31

C=C[SiH2]CC(F)(F)F

conformer	shape	energy above the lowest (kJ/mol)
1	C1-C2-Si3-C4 -117°; C2-Si3-C4-C5 -67°; Si3-C4-C5-F6 58°	0.00
2	C1-C2-Si3-C4 -124°; C2-Si3-C4-C5 55°; Si3-C4-C5-F6 54°	1.26
3	C1-C2-Si3-C4 -117°; C2-Si3-C4-C5 -175°; Si3-C4-C5-F6 -57°	1.30

C=C[SiH2]CCC(C)=O

conformer	shape	energy above the lowest (kJ/mol)
1	C1-C2-Si3-C4 -118°; C2-Si3-C4-C5 -110°; Si3-C4-C5-C6 57°; C4-C5-C6-C7 178°	0.00
2	C1-C2-Si3-C4 114°; C2-Si3-C4-C5 -45°; Si3-C4-C5-C6 79°; C4-C5-C6-C7 -164°	0.16
3	C1-C2-Si3-C4 -115°; C2-Si3-C4-C5 61°; Si3-C4-C5-C6 -178°; C4-C5-C6-C7 -179°	2.43
4	C1-C2-Si3-C4 118°; C2-Si3-C4-C5 179°; Si3-C4-C5-C6 -179°; C4-C5-C6-C7 -179°	3.65
5	C1-C2-Si3-C4 -116°; C2-Si3-C4-C5 62°; Si3-C4-C5-C6 74°; C4-C5-C6-C7 -170°	3.76

C=C[SiH2]CN

conformer	shape	energy above the lowest (kJ/mol)
1	C1-C2-Si3-C4 -109°; C2-Si3-C4-N5 57°; Si3-C4-N5-H13 -59°	0.00
2	C1-C2-Si3-C4 -125°; C2-Si3-C4-N5 -68°; Si3-C4-N5-H13 177°	0.64
3	C1-C2-Si3-C4 -13°; C2-Si3-C4-N5 66°; Si3-C4-N5-H13 175°	0.92
4	C1-C2-Si3-C4 -113°; C2-Si3-C4-N5 -50°; Si3-C4-N5-H13 67°	1.77
5	C1-C2-Si3-C4 -116°; C2-Si3-C4-N5 174°; Si3-C4-N5-H13 179°	2.70

C=C[SiH2]Cc1ccc(F)cc1

conformer	shape	energy above the lowest (kJ/mol)
1	C1-C2-Si3-C4 -117°; C2-Si3-C4-C5 -58°; Si3-C4-C5-C6 91°	0.00
2	C1-C2-Si3-C4 -109°; C2-Si3-C4-C5 61°; Si3-C4-C5-C6 -92°	0.85
3	C1-C2-Si3-C4 -116°; C2-Si3-C4-C5 -179°; Si3-C4-C5-C6 -84°	1.95